Enthalpies of isomers, calculated (gas phase, 298.15 K)

C3H6N2O3 (±0.18 kcal/mol)

isomer	ΔH relative to the lowest isomer listed (kcal/mol)
CC/C(=N/O)[N+](=O)[O-]	1.1
CC/C(=N\O)[N+](=O)[O-]	0.0

C5H6BrNO (±0.4 kcal/mol)

isomer	ΔH relative to the lowest isomer listed (kcal/mol)
N#C[C@H](Br)C[C@@H]1CO1	16.6
C#CCC(=O)NCBr	9.2
COc1ccc(Br)[nH]1	0.0